Calculated geometry (gas phase, Å, at the energy minimum)

CC(C)(C)CS(=O)(=O)c1ccccc1CO, C12H18O3S

34
CC(C)(C)CS(=O)(=O)c1ccccc1CO
C -2.859 -0.530 -0.302
H 0.279 -0.998 0.520
O -1.108 1.553 0.673
O -2.174 -0.998 0.844
C 0.529 0.176 2.941
C -0.812 0.336 -1.635
H -0.059 -0.078 -4.914
H 3.086 1.500 1.017
C -0.596 -0.175 -3.982
H 2.017 -1.956 2.062
S -0.070 1.169 -0.253
H -1.854 -0.211 1.297
H -3.360 -1.612 -2.663
H -0.156 1.014 2.836
C 0.931 -0.124 0.460
H -3.329 0.433 -0.097
H -2.144 -1.420 -4.793
H -3.647 -1.251 -0.516
H -0.049 -0.751 2.944
C -0.120 0.452 -2.838
C 1.576 0.162 1.827
H 0.777 1.053 -2.867
C -1.763 -0.921 -3.912
C -2.001 -0.407 -1.544
O 0.796 2.186 -0.774
C 2.541 -0.999 2.077
H 2.892 1.575 2.773
H 1.701 2.335 1.712
H 3.012 -0.885 3.053
H 1.696 -0.305 -0.297
H 3.328 -1.026 1.322
C 2.358 1.474 1.828
C -2.449 -1.030 -2.707
H 1.029 0.261 3.906

Rotational constants (GHz): 0.846, 0.342, 0.300

CC(C)(C)CS(=O)(=O)c1nc2c(nc1C(F)F)CCCC2, C14H20F2N2O2S

41
CC(C)(C)CS(=O)(=O)c1nc2c(nc1C(F)F)CCCC2
C 0.856 -1.664 -2.453
C 2.584 0.730 -2.942
H -1.247 3.610 0.199
C 3.039 -0.701 -3.197
C -1.810 0.052 3.802
C 1.369 0.799 -2.063
H 3.495 -1.111 -2.292
C -0.225 3.430 -0.112
H 3.805 -0.709 -3.972
H -1.914 -1.349 0.626
H 0.599 -0.779 1.458
F 0.142 4.384 -0.993
H -1.170 -0.093 4.674
C 0.552 -0.325 -1.844
H 2.182 -2.568 -3.882
H 1.263 -2.302 -1.663
C -0.784 0.938 -0.494
H -1.869 1.116 3.588
S -2.271 0.920 0.514
H 2.332 1.212 -3.891
C -2.170 -0.620 1.395
H -0.599 -2.367 3.870
N -0.516 -0.236 -1.057
H 1.368 -1.132 -4.476
H -3.212 -0.782 1.681
H -0.768 -2.803 2.165
C 0.176 -0.251 2.315
H 3.368 1.335 -2.488
O -3.374 0.817 -0.393
O -2.202 2.028 1.425
H -2.809 -0.305 4.057
C 0.005 2.063 -0.725
C -1.244 -0.728 2.617
H -2.205 -2.598 3.175
F 0.582 3.548 0.976
N 1.080 1.971 -1.507
H 0.210 0.821 2.119
C -1.203 -2.215 2.975
C 1.854 -1.569 -3.600
H 0.813 -0.447 3.178
H -0.083 -2.119 -2.765

Rotational constants (GHz): 0.371, 0.227, 0.175

CC(C)(C)CS(=O)(=O)c1ncco1, C8H13NO3S

26
CC(C)(C)CS(=O)(=O)c1ncco1
C -0.613 1.173 -0.506
H 0.101 -0.922 -3.162
H 2.092 0.513 -2.546
N 0.623 -0.091 2.496
O -1.349 -2.077 -0.057
C 0.280 0.280 -1.366
H -1.475 0.627 -0.121
H -2.226 0.338 4.090
H 2.001 1.593 -1.148
C 0.953 -0.833 -0.549
C -0.283 -0.801 1.914
H 1.014 1.910 -2.579
C 1.419 1.123 -1.942
C -0.533 -0.313 -2.516
H -0.991 1.995 -1.115
H 0.426 1.198 4.216
H 1.712 -0.438 0.129
C -1.355 0.134 3.500
H -1.348 -0.933 -2.150
H -0.952 0.492 -3.120
C -0.062 0.527 3.534
H 1.436 -1.562 -1.204
O -1.513 -0.724 2.451
S -0.052 -1.855 0.498
H -0.061 1.600 0.332
O 0.755 -2.954 0.925

Rotational constants (GHz): 1.101, 0.578, 0.486

CC(C)(C)CSc1nc(C(=O)O)cs1, C9H13NO2S2

27
CC(C)(C)CSc1nc(C(=O)O)cs1
H 1.127 -2.681 1.414
C -1.401 0.856 -2.700
O -1.443 2.734 -4.147
C -1.346 -0.828 -1.286
H 0.800 1.535 2.246
C 1.314 -1.879 2.127
C -1.549 -0.143 -3.609
H -1.178 -0.800 2.297
H 2.193 0.618 2.821
N -1.289 0.468 -1.383
O -1.208 3.099 -1.960
H -1.036 0.420 1.028
C 1.125 0.560 2.611
H -1.660 -0.047 -4.675
C -1.357 2.304 -3.030
S -1.285 -1.776 0.176
H 2.660 -0.181 0.473
S -1.530 -1.652 -2.803
H -1.172 2.525 -1.180
C 1.587 -0.214 0.286
H 1.402 -0.975 -0.473
H 2.385 -1.850 2.329
C -0.672 -0.550 1.363
H 0.607 0.357 3.550
H 1.280 0.752 -0.116
H 0.802 -2.121 3.060
C 0.846 -0.534 1.580

Rotational constants (GHz): 0.843, 0.344, 0.270

CC(C)(C)CSc1ncccc1S(N)(=O)=O, C10H16N2O2S2

32
CC(C)(C)CSc1ncccc1S(N)(=O)=O
H 2.262 -1.911 -0.878
H 0.591 4.161 -0.514
S -0.362 -0.635 -1.467
C -0.730 1.136 -1.426
H -0.702 -3.686 2.335
C -1.074 -2.778 1.882
H 1.444 2.336 0.998
C -2.472 -0.858 1.825
H 2.029 0.922 -1.704
H -1.054 3.565 -0.272
H 1.431 2.229 -2.734
N -1.955 -0.438 0.667
C -1.003 -1.166 0.090
H -0.194 1.706 1.221
C -2.079 -2.020 2.468
H -1.662 1.251 -0.875
C 1.635 1.939 -1.701
C 0.696 1.653 0.593
C -0.523 -2.347 0.686
H 2.408 2.601 -1.310
H 2.848 -2.789 0.453
H -0.414 3.761 -1.908
C 0.373 2.033 -0.849
H 1.098 0.640 0.653
N 2.060 -2.333 0.017
O 1.036 -4.392 0.878
H -3.242 -0.226 2.248
H -0.911 1.399 -2.469
O 0.400 -3.575 -1.387
S 0.759 -3.326 -0.030
C -0.160 3.465 -0.889
H -2.536 -2.317 3.399

Rotational constants (GHz): 0.686, 0.325, 0.260

CC(C)(C)CSc1nnc([N+](=O)[O-])o1, C7H11N3O3S

25
CC(C)(C)CSc1nnc([N+](=O)[O-])o1
O -5.723 -0.813 -1.109
H 2.975 0.554 1.808
H 3.285 1.537 -0.511
H 3.229 -1.068 1.160
O -5.460 -0.898 1.057
N -1.839 0.465 -0.937
O -3.001 -0.027 0.887
H 3.556 -0.088 -1.142
H 0.284 1.542 -0.591
C 0.758 1.206 0.329
H 2.312 0.937 -1.862
C -1.822 0.403 0.362
C 1.770 0.086 0.063
C 2.475 -0.306 1.358
H 1.771 -0.714 2.084
H 1.258 2.057 0.791
H 0.568 -0.874 -1.471
C 1.094 -1.135 -0.554
H 0.377 -1.579 0.138
S -0.578 0.788 1.491
C 2.790 0.656 -0.923
N -3.115 0.053 -1.327
H 1.843 -1.892 -0.787
C -3.723 -0.211 -0.231
N -5.084 -0.680 -0.083

Rotational constants (GHz): 1.708, 0.278, 0.260